## Electron affinities of radicals, calculated (isolated molecules, 298.15 K, ±0.6 kcal/mol)

| radical | anion | electron affinity (kcal/mol) |
| --- | --- | --- |
| CC(C)C[N]S(=O)(=O)c1cccc(C(C)(C)C)c1 | CC(C)C[N-]S(=O)(=O)c1cccc(C(C)(C)C)c1 | 73.3 |
| CC(C)C[N]S(=O)(=O)c1cccc(Br)c1 | CC(C)C[N-]S(=O)(=O)c1cccc(Br)c1 | 76.7 |
| CC(C)C[N]S(=O)(=O)c1cccc(C(=O)O)c1 | CC(C)C[N-]S(=O)(=O)c1cccc(C(=O)O)c1 | 76.8 |
| CC(C)(C)c1cccc(S(=O)(=O)[N]CCO)c1 | CC(C)(C)c1cccc(S(=O)(=O)[N-]CCO)c1 | 77.6 |
| CC(C)(C)c1cccc(S(=O)(=O)[N]CO)c1 | CC(C)(C)c1cccc(S(=O)(=O)[N-]CO)c1 | 80.4 |
| CC(C)C[N]S(=O)(=O)c1cccc(C#N)c1 | CC(C)C[N-]S(=O)(=O)c1cccc(C#N)c1 | 80.7 |
| CC(C)(C)c1cccc(S(=O)(=O)[N]CF)c1 | CC(C)(C)c1cccc(S(=O)(=O)[N-]CF)c1 | 83.1 |
| CC(C)CNS(=O)(=O)c1cccc(C([O])=O)c1 | CC(C)CNS(=O)(=O)c1cccc(C(=O)[O-])c1 | 93.5 |